# Conformers of COC[C@H](N=O)B(O)O (calculated, isolated molecules, atoms numbered as in the SMILES, hydrogens last, ±0.1 kcal/mol)

| conformer | shape | ΔE (kcal/mol) |
| --- | --- | --- |
| 1 | C1-O2-C3-C4 177°; O2-C3-C4-N5 -71°; C3-C4-N5-O6 165°; C3-C4-B7-O8 167°; C4-B7-O8-H16 -1°; hydrogen bond O8-H···O6 2.11 Å | 0.00 |
| 2 | C1-O2-C3-C4 -180°; O2-C3-C4-N5 76°; C3-C4-N5-O6 124°; C3-C4-B7-O8 -78°; C4-B7-O8-H16 178° | 1.21 |
| 3 | C1-O2-C3-C4 -178°; O2-C3-C4-N5 78°; C3-C4-N5-O6 126°; C3-C4-B7-O8 -84°; C4-B7-O8-H16 -2° | 4.38 |
| 4 | C1-O2-C3-C4 175°; O2-C3-C4-N5 -68°; C3-C4-N5-O6 -24°; C3-C4-B7-O8 125°; C4-B7-O8-H16 180° | 6.20 |
| 5 | C1-O2-C3-C4 -177°; O2-C3-C4-N5 167°; C3-C4-N5-O6 139°; C3-C4-B7-O8 56°; C4-B7-O8-H16 180° | 6.20 |